Conformers, calculated (isolated molecules, atoms numbered as in the SMILES, hydrogens last, ±0.4 kJ/mol)

**N#CCOC(=O)c1cccc(C#N)c1**

| conformer | shape | relative energy (kJ/mol) |
| --- | --- | --- |
| 1 | C2-C3-O4-C5 78°; C3-O4-C5-O6 1°; O4-C5-C7-C8 180° | 0.0 |
| 2 | C2-C3-O4-C5 -180°; C3-O4-C5-O6 0°; O4-C5-C7-C8 0° | 0.0 |
| 3 | C2-C3-O4-C5 180°; C3-O4-C5-O6 0°; O4-C5-C7-C8 180° | 0.4 |
| 4 | C2-C3-O4-C5 -80°; C3-O4-C5-O6 -2°; O4-C5-C7-C8 -5° | 1.1 |

**NCc1ccc(S)[nH]1**

| conformer | shape | relative energy (kJ/mol) |
| --- | --- | --- |
| 1 | H9-N1-C2-C3 -171°; N1-C2-C3-C4 -147°; C5-C6-S7-H15 -98° | 0.0 |
| 2 | H9-N1-C2-C3 -172°; N1-C2-C3-C4 -146°; C5-C6-S7-H15 94° | 0.3 |
| 3 | H9-N1-C2-C3 -62°; N1-C2-C3-C4 -98°; C5-C6-S7-H15 97° | 8.6 |
| 4 | H9-N1-C2-C3 177°; N1-C2-C3-C4 -24°; C5-C6-S7-H15 -97° | 11.1 |